One bond to hydrogen stretched or pressed: calculated positions (Å) and forces (meV/Å, ±9); atoms in the order of the SMILES, hydrogens last

molecule,bond,relaxed length (Å),length (Å),"force on H, away from its neighbour (meV/Å)",energy above the relaxed shape (meV)
CC(=O)O[C@H]([SiH3])C[C@H]1CO1,C5–H14,1.090,1.417,-4340,967

## CC(=O)O[C@H]([SiH3])C[C@H]1CO1

atom,x (Å),y (Å),z (Å),Fx (meV/Å),Fy (meV/Å),Fz (meV/Å)
C1,0.331,1.745,2.335,42,-11,-19
C2,-0.274,1.301,1.045,-89,8,20
O3,-1.419,0.932,0.901,7,-7,-13
O4,0.606,1.329,0.042,150,-50,-338
C5,0.185,0.701,-1.194,1807,1930,-2369
Si6,-1.663,0.854,-1.635,99,154,-220
C7,0.709,-0.734,-1.206,214,197,-222
C8,0.164,-1.585,-0.093,-39,62,61
C9,0.966,-2.652,0.500,25,-3,-18
O10,0.788,-1.412,1.188,-11,-2,1
H11,-0.454,2.015,3.033,-26,6,10
H12,1.014,2.574,2.175,-3,-2,-3
H13,0.898,0.904,2.733,-5,10,-6
H14,0.880,1.433,-2.189,-2138,-2245,3037
H15,-2.211,2.184,-1.329,8,-8,14
H16,-2.519,-0.250,-1.178,23,-11,31
H17,-1.613,0.739,-3.118,-29,-18,21
H18,0.447,-1.190,-2.165,-1,17,6
H19,1.798,-0.724,-1.128,-10,-20,5
H20,-0.914,-1.670,-0.032,-17,-5,8
H21,1.969,-2.825,0.129,-7,3,1
H22,0.473,-3.500,0.957,-3,-1,-7